# Calculated enthalpies of isomers (isolated molecules, 298.15 K)

## C12H10FNO (±3 kJ/mol)

{"isomer": "CC(=O)Nc1cc2ccccc2cc1F", "enthalpy_above_the_lowest_of_these_kj_per_mol": 0}
{"isomer": "CC(=O)Nc1cccc2ccc(F)cc12", "enthalpy_above_the_lowest_of_these_kj_per_mol": 9}
{"isomer": "C=C(C)c1cc(-c2ccc(F)cc2)on1", "enthalpy_above_the_lowest_of_these_kj_per_mol": 236}
{"isomer": "C=CCc1cc(-c2ccc(F)cc2)on1", "enthalpy_above_the_lowest_of_these_kj_per_mol": 257}
{"isomer": "C=CCc1cc(-c2ccc(F)cc2)no1", "enthalpy_above_the_lowest_of_these_kj_per_mol": 259}
{"isomer": "Fc1ccc(-c2cc(C3CC3)on2)cc1", "enthalpy_above_the_lowest_of_these_kj_per_mol": 283}

## C12H17OP (±3 kJ/mol)

{"isomer": "CP(C)(=O)c1cccc(C2CCC2)c1", "enthalpy_above_the_lowest_of_these_kj_per_mol": 0}
{"isomer": "CC(=O)Cc1cccc(CP(C)C)c1", "enthalpy_above_the_lowest_of_these_kj_per_mol": 53}
{"isomer": "CC(=O)CCc1cccc(P(C)C)c1", "enthalpy_above_the_lowest_of_these_kj_per_mol": 60}

## C14H18ClNO2 (±1.2 kJ/mol)

{"isomer": "COC(=O)[C@H]1C[C@H](N(C)C)Cc2c(Cl)cccc21", "enthalpy_above_the_lowest_of_these_kj_per_mol": 0}
{"isomer": "COC(=O)[C@H]1C[C@@H](N(C)C)Cc2c(Cl)cccc21", "enthalpy_above_the_lowest_of_these_kj_per_mol": 2}

## C14H18N6O2 (±1.3 kJ/mol)

{"isomer": "CN(C)c1cc(/N=C/C2(Oc3nnon3)CCCC2)ccn1", "enthalpy_above_the_lowest_of_these_kj_per_mol": 0}
{"isomer": "CN(C)c1cc(/N=C\\C2(Oc3nnon3)CCCC2)ccn1", "enthalpy_above_the_lowest_of_these_kj_per_mol": 14}